# Isomers, calculated (gas phase, 298.15 K)

## C5H3ClF3N3O3S (±0.3 kcal/mol)

isomer	relative enthalpy (kcal/mol)
FC(F)(F)O[C@@]1(O[C@H](Cl)c2nnno2)CS1	0.0
FC(F)(F)O[C@@]1(O[C@@H](Cl)c2nnno2)CS1	0.4

## C7H8S (±0.18 kcal/mol)

isomer	relative enthalpy (kcal/mol)
C#CC(=C)/C=C/SC	0.0
C#CC(=C)/C=C\SC	2.6

## C12H17N3OS (±0.7 kcal/mol)

isomer	relative enthalpy (kcal/mol)
OCc1cc(N[C@@H]2C[C@@H]3SCC[C@@H]3N2)ccn1	0.0
O=C(C1CCSCC1)[C@@H]1CCCc2n[nH]nc21	9.8
CC(C)(C)c1cc(S)nnc1[C@@](C)(C#N)CO	34.9
C(=N/[C@@H]1CCCCSCC1)/Oc1cccnn1	44.1
C(=N\OC[C@@H]1CCCCSC1)/c1ccnnc1	71.2

## C9H12O2 (±0.2 kcal/mol)

isomer	relative enthalpy (kcal/mol)
C#C[C@@H]1C[C@H](C(C)C)OC1=O	0.0
C#C[C@@H]1C[C@@H](C(C)C)OC1=O	0.1